Calculated enthalpies of homolysis of O=C1C=CC=CC1Cc1ccccc1 (gas phase, 298.15 K, ±0.6 kcal/mol)

| bond | radicals formed | enthalpy of homolysis (kcal/mol) |
| --- | --- | --- |
| C-C | O=C1[CH]C=CC=C1 + benzyl radical, [CH2]c1ccccc1 | 47.2 |
| C-H | O=C1C=CC=C[C]1Cc1ccccc1 + hydrogen atom, [H] | 66.9 |
| C-H | O=C1C=CC=CC1[CH]c1ccccc1 + hydrogen atom, [H] | 89.6 |
| C-C | [CH2]C1C=CC=CC1=O + phenyl radical, [c]1ccccc1 | 104.2 |
| C-H | O=C1C=CC=[C]C1Cc1ccccc1 + hydrogen atom, [H] | 110.0 |
| C-H | O=C1C=[C]C=CC1Cc1ccccc1 + hydrogen atom, [H] | 110.2 |
| C-H | O=C1C=C[C]=CC1Cc1ccccc1 + hydrogen atom, [H] | 112.3 |
| C-H | O=C1C=CC=CC1Cc1c[c]ccc1 + hydrogen atom, [H] | 112.6 |
| C-H | O=C1C=CC=CC1Cc1cc[c]cc1 + hydrogen atom, [H] | 112.9 |
| C-H | O=C1C=CC=CC1Cc1[c]cccc1 + hydrogen atom, [H] | 112.9 |
| C-H | O=C1[C]=CC=CC1Cc1ccccc1 + hydrogen atom, [H] | 113.9 |